Computed reaction thermochemistry (gas phase, 298.15 K, ±2 kJ/mol):

{"reaction": "CCC1C=CC=CC1=O + [H][H] (hydrogen) → CCC1C=CCCC1=O", "type": "hydrogenation of the C=C bond", "reaction_enthalpy_kj_per_mol": -93, "gibbs_energy_of_reaction_kj_per_mol": -56}
{"reaction": "CCC1C=CC=CC1=O + Cl (hydrogen chloride) → CCC1C(=O)C=CCC1Cl", "type": "addition of hydrogen chloride to the C=C bond", "reaction_enthalpy_kj_per_mol": -49, "gibbs_energy_of_reaction_kj_per_mol": -3}
{"reaction": "COC1C=CC=CC1=O + [H][H] (hydrogen) → COC1C=CCCC1=O", "type": "hydrogenation of the C=C bond", "reaction_enthalpy_kj_per_mol": -101, "gibbs_energy_of_reaction_kj_per_mol": -66}
{"reaction": "COC1C=CC=CC1=O + ClCl (chlorine) → COC1(Cl)C=CC=CC1=O + Cl (hydrogen chloride)", "type": "chlorination of a saturated carbon", "reaction_enthalpy_kj_per_mol": -131, "gibbs_energy_of_reaction_kj_per_mol": -127}
{"reaction": "N#CC1C=CC=CC1=O + [H][H] (hydrogen) → N#CC1C=CCCC1=O", "type": "hydrogenation of the C=C bond", "reaction_enthalpy_kj_per_mol": -102, "gibbs_energy_of_reaction_kj_per_mol": -66}
{"reaction": "N#CC1C=CC=CC1=O + O (water) → N#CC1C=CC=CC1(O)O", "type": "hydration of the carbonyl group", "reaction_enthalpy_kj_per_mol": -16, "gibbs_energy_of_reaction_kj_per_mol": 34}
{"reaction": "NC1C=CC=CC1=O + [H][H] (hydrogen) → NC1C=CCCC1=O", "type": "hydrogenation of the C=C bond", "reaction_enthalpy_kj_per_mol": -97, "gibbs_energy_of_reaction_kj_per_mol": -61}
{"reaction": "NC1C=CC=CC1=O + C=C (ethylene) → NC1C(=O)C2C=CC1CC2", "type": "Diels-Alder reaction with ethylene", "reaction_enthalpy_kj_per_mol": -130, "gibbs_energy_of_reaction_kj_per_mol": -72}